Conformers (computed, gas phase, atoms numbered as in the SMILES, hydrogens last, from a machine-learned potential, ±0.4 kJ/mol)

N[C@H](Cc1ccccc1)C(=O)NCC1CCC1

| conformer | shape | relative energy (kJ/mol) |
| --- | --- | --- |
| 1 | H18-N1-C2-C3 -77°; N1-C2-C3-C4 -56°; C2-C3-C4-C5 -81°; N1-C2-C10-O11 171°; C2-C10-N12-C13 -178°; hydrogen bond N12-H···N1 2.12 Å | 0.00 |
| 2 | H18-N1-C2-C3 -163°; N1-C2-C3-C4 63°; C2-C3-C4-C5 -102°; N1-C2-C10-O11 -166°; C2-C10-N12-C13 173° | 3.61 |
| 3 | H18-N1-C2-C3 -169°; N1-C2-C3-C4 -68°; C2-C3-C4-C5 -91°; N1-C2-C10-O11 -166°; C2-C10-N12-C13 166° | 3.74 |
| 4 | H18-N1-C2-C3 43°; N1-C2-C3-C4 64°; C2-C3-C4-C5 -100°; N1-C2-C10-O11 168°; C2-C10-N12-C13 -177°; hydrogen bond N12-H···N1 2.13 Å | 4.29 |
| 5 | H18-N1-C2-C3 39°; N1-C2-C3-C4 -56°; C2-C3-C4-C5 97°; N1-C2-C10-O11 172°; C2-C10-N12-C13 -176° | 4.65 |

N[C@H](Cc1ccccc1)C(=O)NCF

| conformer | shape | relative energy (kJ/mol) |
| --- | --- | --- |
| 1 | H15-N1-C2-C3 -79°; N1-C2-C3-C4 -55°; C2-C3-C4-C5 -83°; N1-C2-C10-O11 169°; C2-C10-N12-C13 -173° | 0.00 |
| 2 | H15-N1-C2-C3 -161°; N1-C2-C3-C4 63°; C2-C3-C4-C5 -104°; N1-C2-C10-O11 -164°; C2-C10-N12-C13 170° | 1.25 |
| 3 | H15-N1-C2-C3 -39°; N1-C2-C3-C4 173°; C2-C3-C4-C5 -79°; N1-C2-C10-O11 37°; C2-C10-N12-C13 -171° | 11.74 |
| 4 | H15-N1-C2-C3 -64°; N1-C2-C3-C4 154°; C2-C3-C4-C5 97°; N1-C2-C10-O11 140°; C2-C10-N12-C13 174° | 14.79 |

N[C@H](Cc1ccccc1)C(=O)NCc1ccco1

| conformer | shape | relative energy (kJ/mol) |
| --- | --- | --- |
| 1 | H19-N1-C2-C3 -82°; N1-C2-C3-C4 -55°; C2-C3-C4-C5 -80°; N1-C2-C10-O11 172°; C2-C10-N12-C13 174°; hydrogen bond N12-H···N1 2.11 Å | 0.00 |
| 2 | H19-N1-C2-C3 -172°; N1-C2-C3-C4 171°; C2-C3-C4-C5 -72°; N1-C2-C10-O11 31°; C2-C10-N12-C13 -172° | 2.48 |
| 3 | H19-N1-C2-C3 46°; N1-C2-C3-C4 63°; C2-C3-C4-C5 79°; N1-C2-C10-O11 168°; C2-C10-N12-C13 -171° | 4.28 |
| 4 | H19-N1-C2-C3 43°; N1-C2-C3-C4 62°; C2-C3-C4-C5 76°; N1-C2-C10-O11 165°; C2-C10-N12-C13 178° | 4.43 |
| 5 | H19-N1-C2-C3 -43°; N1-C2-C3-C4 64°; C2-C3-C4-C5 -102°; N1-C2-C10-O11 -166°; C2-C10-N12-C13 174° | 4.66 |